## Enthalpies of isomers (computed, gas phase, 298.15 K)

### C8H12NOP (±0.9 kJ/mol)

isomer: relative enthalpy (kJ/mol)
CP(C)CC(=O)/C=C/CC#N: 0
CP(C)CC(=O)/C=C\CC#N: 7

### C9H12O4 (±2 kJ/mol)

O=C(O)[C@H](CCO)Cc1ccco1: 0
C=CCCC(=O)OC(=O)CC(C)=O: 1
CC(=O)CC(=O)OC(=O)CC1CC1: 26
O=C(Cc1ccco1)OCCCO: 34
CC#CCC(=O)O[C@H](C)CC(=O)O: 43
O=CCC(=O)OC(=O)CC1CCC1: 50
C#CC[C@H](C)OC(=O)COC(C)=O: 92
C#CCC(=O)O[C@H](C)CC(=O)OC: 105
C=C(C)CC(=O)OC(=O)C[C@H]1CO1: 112
C=CCCC(=O)OC(=O)C[C@H]1CO1: 125
O=C(CC1CC1)OC(=O)C[C@H]1CO1: 153
C#CCCC(=O)OC(=O)CCOC: 163

### C5H6BrF3O2 (±2 kJ/mol)

O=C(O)C[C@H](Br)CC(F)(F)F: 0
CC(=O)C[C@H](Br)OC(F)(F)F: 84